Enthalpies of isomers (calculated, isolated molecules, 298.15 K):

**C15H30N6O (±0.04 eV)**

isomer	ΔH relative to the lowest isomer listed (eV)
C=C[C@]12CCCC[C@]1(NN)NC[C@H](CN)C[C@@H](NC(N)=O)C2	0.000
C=C[C@]1(NC(=O)N[C@H]2CCCN2)[C@H](N(C)C)CCC[C@@H]1NN	0.503

**C4H8OSi (±0.007 eV)**

isomer	ΔH relative to the lowest isomer listed (eV)
O=CC/C=C/[SiH3]	0.000
O=CC/C=C\[SiH3]	0.065

**C9H17NO2S2 (±0.01 eV)**

isomer	ΔH relative to the lowest isomer listed (eV)
OCC[C@]12CCCO[C@@]1(S)CNCS2	0.000
OCC[C@]12CCCO[C@]1(S)CNCS2	0.116

**C9H16O (±0.009 eV)**

isomer	ΔH relative to the lowest isomer listed (eV)
C=C(C)[C@H]1CC[C@@H]1COC	0.000
C=C(C)[C@H]1CC[C@H]1COC	0.021